**Tautomeric equilibria (computed, isolated molecules, 298.15 K, machine-learned potential, ±0.03 eV)**

| tautomer A | tautomer B | ΔH (A to B) (eV) | ΔG (A to B) (eV) |
| --- | --- | --- | --- |
| CCc1cccc(C(=O)NCC(=O)O)c1 | CCc1cccc(C(=O)NC=C(O)O)c1 | 0.852 | 0.896 |
| CCc1cccc(C(=O)NCC(=O)O)c1 | CCc1cccc(C(O)=NCC(=O)O)c1 | 0.577 | 0.619 |
| CCc1cccc(C(=O)NCC(=O)O)c1 | CCc1cccc(C(O)=NC=C(O)O)c1 | 1.352 | 1.360 |
| CCc1cccc(C(=O)NCC(C)(C)C)c1 | CCc1cccc(C(O)=NCC(C)(C)C)c1 | 0.574 | 0.565 |